# Conformers (calculated, gas phase, atoms numbered as in the SMILES, hydrogens last, from a machine-learned potential, ±0.4 kJ/mol)

## C#Cc1c([C@@](O)(F)CS(=O)(=O)[C@H]2CS2)ncn1P(C)C

| conformer | shape | ΔE (kJ/mol) |
| --- | --- | --- |
| 1 | C3-C4-C5-O6 -170°; C4-C5-O6-H22 3°; C4-C5-C8-S9 63°; C5-C8-S9-O10 45°; C8-S9-C12-C13 -139°; hydrogen bond O6-H···N15 2.07 Å | 0.0 |
| 2 | C3-C4-C5-O6 168°; C4-C5-O6-H22 21°; C4-C5-C8-S9 53°; C5-C8-S9-O10 161°; C8-S9-C12-C13 -168°; hydrogen bond O6-H···N15 2.05 Å | 4.4 |
| 3 | C3-C4-C5-O6 -13°; C4-C5-O6-H22 38°; C4-C5-C8-S9 69°; C5-C8-S9-O10 -167°; C8-S9-C12-C13 88° | 8.3 |
| 4 | C3-C4-C5-O6 49°; C4-C5-O6-H22 45°; C4-C5-C8-S9 -45°; C5-C8-S9-O10 62°; C8-S9-C12-C13 -141° | 9.2 |
| 5 | C3-C4-C5-O6 -152°; C4-C5-O6-H22 -6°; C4-C5-C8-S9 -60°; C5-C8-S9-O10 -65°; C8-S9-C12-C13 -141°; hydrogen bond O6-H···N15 2.08 Å | 15.4 |

## C#Cc1c(C)c(C)c(OC(F)(F)F)c(F)c1CO

| conformer | shape | ΔE (kJ/mol) |
| --- | --- | --- |
| 1 | C6-C8-O9-C10 94°; C8-O9-C10-F11 58°; C14-C16-C17-O18 -111°; C16-C17-O18-H28 -68° | 0.0 |
| 2 | C6-C8-O9-C10 109°; C8-O9-C10-F11 121°; C14-C16-C17-O18 111°; C16-C17-O18-H28 67° | 7.2 |
| 3 | C6-C8-O9-C10 94°; C8-O9-C10-F11 57°; C14-C16-C17-O18 -91°; C16-C17-O18-H28 179° | 8.6 |